Calculated acidities (gas phase, 298.15 K, from a machine-learned potential, ±0.5 kcal/mol):

**ON1CCN(S)CC1**

ion formed: atom | deprotonation enthalpy (kcal/mol)
ON1CCN([S-])CC1: S | 350.4
[O-]N1CCN(S)CC1: O | 369.7

**O=C(O)c1c[nH]c2cc(O)ccc12**

O=C(O)c1c[n-]c2cc(O)ccc12: N | 336.3
O=C([O-])c1c[nH]c2cc(O)ccc12: O | 343.5
O=C(O)c1c[nH]c2cc([O-])ccc12: O | 345.2

**CSC1CC(S)CCC1=O**

CSC1CC([S-])CCC1=O: S | 341.9
CS[C-]1CC(S)CCC1=O: C | 352.9
CSC1CC(S)C[CH-]C1=O: C | 358.2

**N#CCOC(=O)c1cccc(C2CC2)c1**

N#C[CH-]OC(=O)c1cccc(C2CC2)c1: C | 361.6

**CCN1CCC(C(N)=O)CC1**

CCN1CCC(C([NH-])=O)CC1: N | 358.0
CCN1CC[C-](C(N)=O)CC1: C | 373.6